## Computed geometry and vibrations (isolated molecules, Å, at the energy minimum)

### CSCCc1nc(C#N)nc(C(=O)[C@H](/C=N/O)NO/C=N\O)c1Cl, C12H13ClN6O4S

37
CSCCc1nc(C#N)nc(C(=O)[C@H](/C=N/O)NO/C=N\O)c1Cl C12H13ClN6O4S
H 1.4470 -3.0129 2.9527
C 1.7808 -1.5127 -1.0715
H 1.0830 -3.9463 1.4935
C 0.2797 0.2198 -0.3760
O 0.5839 2.0879 1.0660
N -2.5065 -3.1967 -1.9512
C 3.1147 -2.1685 -1.2412
C 1.5929 -0.2259 -0.5447
O -0.0650 3.2308 -3.4325
H 4.2182 -3.8467 -0.4822
H 2.4739 -4.0898 -0.4724
N -0.0654 2.7007 -2.1482
C -1.6051 -2.5448 -1.6354
Cl 2.9347 0.7639 -0.1643
O -3.4923 1.5486 3.7772
N 0.7271 -2.2581 -1.4174
N -1.8520 3.2475 0.6144
H -1.0212 3.7493 0.9243
H 3.1763 -2.5290 -2.2699
N -4.2718 2.4234 3.0043
C -3.5946 2.9122 2.0481
H -2.0883 3.1249 -2.1695
S 3.2683 -2.9306 1.4652
H 3.9175 -1.4574 -1.0715
C -0.0928 1.5475 0.2291
C 1.5109 -3.0185 1.8673
H 0.8609 3.1872 -3.6839
C 3.2629 -3.3603 -0.2926
H -4.0622 3.6042 1.3658
C -1.4043 2.1710 -0.2555
C -0.4772 -1.7281 -1.2406
C -1.2320 2.7198 -1.6393
H -4.1197 1.2646 4.4448
H -2.1806 1.4064 -0.2710
O -2.2907 2.6181 1.8329
H 0.9514 -2.1685 1.4836
N -0.7621 -0.5325 -0.7386

Vibrational wavenumbers, cm⁻¹: 10, 16, 24, 34, 37, 43, 54, 55, 65, 73, 96, 115, 117, 134, 164, 178, 190, 197, 219, 230, 253, 270, 286, 304, 348, 355, 372, 383, 390, 403, 416, 429, 436, 452, 516, 522, 550, 563, 608, 654, 663, 678, 691, 724, 744, 746, 798, 819, 857, 881, 884, 929, 943, 947, 963, 969, 979, 1005, 1017, 1032, 1055, 1066, 1089, 1114, 1166, 1173, 1213, 1224, 1249, 1276, 1311, 1314, 1318, 1332, 1352, 1362, 1375, 1393, 1405, 1410, 1441, 1462, 1474, 1484, 1490, 1508, 1563, 1581, 1698, 1727, 1785, 2296, 3046, 3054, 3064, 3095, 3120, 3134, 3146, 3146, 3150, 3239, 3452, 3833, 3848
Zero-point energy: 164.2 kcal/mol
Entropy at 298.15 K (vibrations below 60 cm^-1 counted as 60): 722.8 J/(mol K)
Rotational constants (GHz): 0.251, 0.126, 0.116

### CSCCc1nc(C#N)nc(C(=O)[C@H](/C=N\O)NO/C=N\O)c1Cl, C12H13ClN6O4S

37
CSCCc1nc(C#N)nc(C(=O)[C@H](/C=N\O)NO/C=N\O)c1Cl C12H13ClN6O4S
C 2.6389 3.7694 0.6305
C 0.7009 0.3153 2.5949
N -0.1655 -0.6058 2.4717
H 0.2315 -2.8654 -2.9153
N -0.3017 1.3433 -0.7786
H -1.4173 -4.4337 -2.1492
C -1.4713 -3.4335 -1.7251
C -2.6504 1.2084 -0.9786
C 0.8972 0.7703 -0.9232
C -3.5977 -2.8201 -0.0261
N 2.3362 4.8634 1.2137
C 1.0233 -0.5476 -1.3476
H 1.0660 5.6320 2.3225
S -1.9654 -3.5838 0.0201
N -1.3383 -0.6874 -1.4615
H 3.5286 3.8021 0.0173
H 0.5932 1.0622 3.3664
O 1.1844 4.7410 1.9855
H -2.2525 -2.8788 -2.2390
C -0.1528 -1.2821 -1.5630
H -3.5274 -1.8040 -0.4054
H -3.9642 -2.8042 0.9974
Cl 2.5436 -1.3143 -1.5009
C 1.8633 2.4917 0.7296
C -0.1246 -2.7462 -1.8874
C -1.3462 0.5902 -1.0886
O 3.1061 1.6277 -1.1338
C 2.0611 1.6394 -0.5293
H -4.2764 -3.4097 -0.6370
H 0.8085 2.6967 0.8897
O 1.7910 0.4117 1.7898
H 3.3439 1.5497 1.7655
N 2.3535 1.7398 1.9018
N -3.7011 1.6840 -0.8938
H 0.6271 -3.2225 -1.2559
O 0.1596 -1.4549 1.4065
H -0.6050 -2.0444 1.3367

Vibrational wavenumbers, cm⁻¹: 20, 26, 35, 47, 49, 58, 64, 72, 83, 94, 106, 118, 128, 157, 166, 176, 181, 193, 209, 227, 266, 282, 291, 295, 316, 345, 380, 396, 408, 436, 439, 460, 486, 536, 546, 549, 581, 613, 617, 652, 657, 684, 689, 740, 744, 755, 781, 826, 862, 876, 883, 894, 935, 943, 949, 966, 980, 985, 1005, 1014, 1047, 1080, 1104, 1114, 1148, 1178, 1187, 1222, 1253, 1302, 1311, 1317, 1338, 1343, 1356, 1358, 1375, 1400, 1410, 1416, 1430, 1461, 1468, 1479, 1490, 1496, 1568, 1589, 1701, 1714, 1771, 2295, 3031, 3052, 3075, 3083, 3132, 3137, 3148, 3155, 3204, 3234, 3466, 3684, 3839
Zero-point energy: 164.7 kcal/mol
Entropy at 298.15 K (vibrations below 60 cm^-1 counted as 60): 708.2 J/(mol K)
Rotational constants (GHz): 0.329, 0.147, 0.133

### CN(C(=O)Nc1nncs1)[C@H]1CCN[C@H](C=O)C1, C10H15N5O2S

33
CN(C(=O)Nc1nncs1)[C@H]1CCN[C@H](C=O)C1 C10H15N5O2S
C -2.8102 -4.0609 3.4716
C -1.0096 -0.9581 0.6987
H 0.9641 -0.5467 -0.5980
N 2.4328 2.0343 -1.9315
H -0.2040 1.7065 -2.2895
H -2.1923 1.5058 0.8529
C 0.4299 0.4002 -0.6804
H 2.3042 0.0224 -2.6401
N -3.7784 -2.2839 2.5820
O -0.1124 -1.7610 0.9123
C 0.3531 0.7774 -2.1531
H -2.7255 -4.9580 4.0634
C 2.5646 1.7190 -0.5221
H -3.0279 -0.5177 1.0664
H 1.7274 1.2819 -3.7317
N -3.9136 -3.3855 3.3881
N -2.2576 -1.1304 1.2673
H -0.1540 -0.0116 -2.7097
H 3.3565 2.1769 -2.3197
C 1.1946 1.4629 0.1031
C 1.7630 0.9744 -2.6879
N -0.8827 0.1425 -0.0928
H -1.5315 2.0195 -0.6905
C -2.5748 -2.1852 2.0953
C 3.5269 0.5776 -0.2220
H 1.3093 1.1408 1.1402
H 3.5073 0.1961 0.8166
S -1.4821 -3.4294 2.5687
O 4.2999 0.1271 -1.0306
H -2.8048 0.8129 -0.6686
C -1.9136 1.1636 -0.1450
H 3.0049 2.5858 -0.0146
H 0.6366 2.4009 0.1010

Vibrational wavenumbers, cm⁻¹: 17, 22, 44, 70, 74, 91, 130, 140, 153, 179, 221, 222, 258, 294, 305, 333, 362, 363, 385, 451, 455, 496, 526, 564, 603, 622, 630, 694, 704, 730, 762, 784, 802, 815, 830, 840, 887, 906, 913, 936, 962, 1009, 1034, 1065, 1083, 1089, 1122, 1139, 1150, 1166, 1190, 1219, 1251, 1256, 1264, 1294, 1313, 1336, 1341, 1348, 1357, 1378, 1393, 1400, 1423, 1435, 1463, 1468, 1481, 1494, 1501, 1504, 1511, 1524, 1539, 1580, 1728, 1779, 2915, 3000, 3005, 3024, 3041, 3042, 3076, 3083, 3092, 3095, 3102, 3162, 3238, 3532, 3647
Zero-point energy: 166.2 kcal/mol
Entropy at 298.15 K (vibrations below 60 cm^-1 counted as 60): 560.0 J/(mol K)
Rotational constants (GHz): 0.966, 0.167, 0.151

### CN(C(=O)Nc1nncs1)[C@H]1CCN[C@@H](C=O)C1, C10H15N5O2S

33
CN(C(=O)Nc1nncs1)[C@H]1CCN[C@@H](C=O)C1 C10H15N5O2S
N -2.8344 0.1192 -2.4080
C 1.3848 -0.4768 0.7856
C -2.5667 -1.1821 -1.8180
C -2.0664 2.3757 -2.8393
H -1.9039 -1.7259 -2.4972
O 2.0315 -0.8190 -0.1940
C -1.6775 0.9808 -2.4260
O -3.1960 2.7954 -2.7832
H -3.6098 0.5939 -1.9630
N 1.9942 -0.3423 2.0188
H -0.6837 -0.3868 2.7452
H -1.2316 3.0299 -3.1464
C 5.6283 -1.0317 2.2860
C 3.3341 -0.5822 2.2337
H -1.5966 1.6482 -0.3771
C -0.9495 1.1012 -1.0703
H -0.0201 1.6641 -1.1814
C -0.6452 -0.2854 -0.5123
H -1.6473 0.5921 1.6550
N 5.1732 -0.7218 3.4596
H 1.4792 -0.1099 2.8495
C -0.6296 0.3383 1.9311
H -3.5023 -1.7371 -1.7746
H 0.0560 -0.7809 -1.1833
H -1.6742 -2.1257 -0.0847
N 3.8273 -0.4576 3.4323
H 6.6655 -1.2695 2.1130
H -2.6249 -0.6817 0.2704
H -0.9611 0.5943 -3.1601
C -1.9156 -1.1211 -0.4362
H -0.1493 1.2499 2.2903
N 0.0504 -0.2059 0.7700
S 4.4614 -1.0394 1.0146

Vibrational wavenumbers, cm⁻¹: 14, 22, 55, 64, 76, 90, 124, 141, 147, 192, 219, 237, 243, 271, 298, 322, 350, 364, 384, 451, 464, 480, 519, 564, 573, 621, 630, 699, 713, 719, 751, 761, 805, 815, 823, 877, 886, 909, 915, 938, 962, 996, 1028, 1054, 1082, 1092, 1132, 1138, 1151, 1161, 1193, 1216, 1249, 1256, 1279, 1293, 1308, 1338, 1343, 1348, 1372, 1374, 1394, 1398, 1418, 1428, 1464, 1468, 1476, 1493, 1497, 1501, 1504, 1511, 1539, 1580, 1729, 1781, 2938, 3010, 3019, 3023, 3025, 3030, 3074, 3082, 3083, 3097, 3103, 3161, 3238, 3533, 3647
Zero-point energy: 166.0 kcal/mol
Entropy at 298.15 K (vibrations below 60 cm^-1 counted as 60): 562.7 J/(mol K)
Rotational constants (GHz): 1.062, 0.146, 0.144